## Electron affinities of radicals, calculated (isolated molecules, 298.15 K, ±3 kJ/mol)

| radical | anion | electron affinity (kJ/mol) |
| --- | --- | --- |
| [NH]CC1CCOC1=O | [NH-]CC1CCOC1=O | 122.1 |
| NC[C]1CCOC1=O | NC[C-]1CCOC1=O | 171.8 |
| C=C(C)[C](N)C(=O)NCc1ccc(OC)cc1 | C=C(C)[C-](N)C(=O)NCc1ccc(OC)cc1 | 134.1 |
| C=C(C)C([NH])C(=O)NCc1ccc(OC)cc1 | C=C(C)C([NH-])C(=O)NCc1ccc(OC)cc1 | 175.8 |
| C=C(C)C(N)C(=O)[N]Cc1ccc(OC)cc1 | C=C(C)C(N)C(=O)[N-]Cc1ccc(OC)cc1 | 298.8 |